**Bond dissociation enthalpy by substituent, computed (gas phase, 298.15 K, machine-learned potential, ±0.6 kcal/mol)**

| substituent | molecule | product | bond dissociation enthalpy (kcal/mol) |
| --- | --- | --- | --- |
| bromo | O=C(OCC(F)(F)F)c1cccc(Br)c1 | [O]C(=O)c1cccc(Br)c1 + [CH2]C(F)(F)F | 88.3 |
| ethyl | CCc1cccc(C(=O)OCC(F)(F)F)c1 | CCc1cccc(C([O])=O)c1 + [CH2]C(F)(F)F | 87.8 |
| methylthio | CSc1cccc(C(=O)OCC(F)(F)F)c1 | CSc1cccc(C([O])=O)c1 + [CH2]C(F)(F)F | 88.0 |
| formyl | O=Cc1cccc(C(=O)OCC(F)(F)F)c1 | [O]C(=O)c1cccc(C=O)c1 + [CH2]C(F)(F)F | 88.4 |
| methoxycarbonyl | COC(=O)c1cccc(C(=O)OCC(F)(F)F)c1 | COC(=O)c1cccc(C([O])=O)c1 + [CH2]C(F)(F)F | 88.2 |
| hydroxymethyl | O=C(OCC(F)(F)F)c1cccc(CO)c1 | [O]C(=O)c1cccc(CO)c1 + [CH2]C(F)(F)F | 88.0 |
| isopropyl | CC(C)c1cccc(C(=O)OCC(F)(F)F)c1 | CC(C)c1cccc(C([O])=O)c1 + [CH2]C(F)(F)F | 87.8 |
| carbamoyl | NC(=O)c1cccc(C(=O)OCC(F)(F)F)c1 | NC(=O)c1cccc(C([O])=O)c1 + [CH2]C(F)(F)F | 88.3 |
| hydroxy | O=C(OCC(F)(F)F)c1cccc(O)c1 | [O]C(=O)c1cccc(O)c1 + [CH2]C(F)(F)F | 88.1 |
| trifluoromethyl | O=C(OCC(F)(F)F)c1cccc(C(F)(F)F)c1 | [O]C(=O)c1cccc(C(F)(F)F)c1 + [CH2]C(F)(F)F | 88.5 |
| carboxy | O=C(O)c1cccc(C(=O)OCC(F)(F)F)c1 | [O]C(=O)c1cccc(C(=O)O)c1 + [CH2]C(F)(F)F | 88.2 |
| acetoxy | CC(=O)Oc1cccc(C(=O)OCC(F)(F)F)c1 | CC(=O)Oc1cccc(C([O])=O)c1 + [CH2]C(F)(F)F | 88.1 |
| nitro | O=C(OCC(F)(F)F)c1cccc([N+](=O)[O-])c1 | [O]C(=O)c1cccc([N+](=O)[O-])c1 + [CH2]C(F)(F)F | 88.7 |
| cyclopropyl | O=C(OCC(F)(F)F)c1cccc(C2CC2)c1 | [O]C(=O)c1cccc(C2CC2)c1 + [CH2]C(F)(F)F | 87.6 |
| methoxy | COc1cccc(C(=O)OCC(F)(F)F)c1 | COc1cccc(C([O])=O)c1 + [CH2]C(F)(F)F | 88.0 |
| acetamido | CC(=O)Nc1cccc(C(=O)OCC(F)(F)F)c1 | CC(=O)Nc1cccc(C([O])=O)c1 + [CH2]C(F)(F)F | 88.1 |
| acetyl | CC(=O)c1cccc(C(=O)OCC(F)(F)F)c1 | CC(=O)c1cccc(C([O])=O)c1 + [CH2]C(F)(F)F | 88.3 |
| tert-butyl | CC(C)(C)c1cccc(C(=O)OCC(F)(F)F)c1 | CC(C)(C)c1cccc(C([O])=O)c1 + [CH2]C(F)(F)F | 87.8 |
| methyl | Cc1cccc(C(=O)OCC(F)(F)F)c1 | Cc1cccc(C([O])=O)c1 + [CH2]C(F)(F)F | 87.8 |
| mercapto | O=C(OCC(F)(F)F)c1cccc(S)c1 | [O]C(=O)c1cccc(S)c1 + [CH2]C(F)(F)F | 88.1 |